Bond dissociation enthalpy by substituent, calculated (isolated molecules, 298.15 K, from a machine-learned potential, ±2 kJ/mol)

substituent: molecule, product, bond dissociation enthalpy (kJ/mol)
cyclopropyl: CC(=O)Nc1cccc(C2CC2)c1, [CH3] + O=[C]Nc1cccc(C2CC2)c1, 367.0
methylthio: CSc1cccc(NC(C)=O)c1, CSc1cccc(N[C]=O)c1 + [CH3], 368.1
acetyl: CC(=O)Nc1cccc(C(C)=O)c1, [CH3] + CC(=O)c1cccc(N[C]=O)c1, 369.3
benzyl: CC(=O)Nc1cccc(Cc2ccccc2)c1, [CH3] + O=[C]Nc1cccc(Cc2ccccc2)c1, 367.0
chloro: CC(=O)Nc1cccc(Cl)c1, [CH3] + O=[C]Nc1cccc(Cl)c1, 369.0
cyano: CC(=O)Nc1cccc(C#N)c1, [CH3] + N#Cc1cccc(N[C]=O)c1, 371.2
dimethylamino: CC(=O)Nc1cccc(N(C)C)c1, [CH3] + CN(C)c1cccc(N[C]=O)c1, 366.2
acetamido: CC(=O)Nc1cccc(NC(C)=O)c1, [CH3] + CC(=O)Nc1cccc(N[C]=O)c1, 367.7
aminomethyl: CC(=O)Nc1cccc(CN)c1, [CH3] + NCc1cccc(N[C]=O)c1, 366.6
mercapto: CC(=O)Nc1cccc(S)c1, [CH3] + O=[C]Nc1cccc(S)c1, 368.7
methyl: CC(=O)Nc1cccc(C)c1, [CH3] + Cc1cccc(N[C]=O)c1, 366.6
nitro: CC(=O)Nc1cccc([N+](=O)[O-])c1, [CH3] + O=[C]Nc1cccc([N+](=O)[O-])c1, 371.6
methoxycarbonyl: COC(=O)c1cccc(NC(C)=O)c1, COC(=O)c1cccc(N[C]=O)c1 + [CH3], 369.0
methylsulfonyl: CC(=O)Nc1cccc(S(C)(=O)=O)c1, [CH3] + CS(=O)(=O)c1cccc(N[C]=O)c1, 370.9
carbamoyl: CC(=O)Nc1cccc(C(N)=O)c1, [CH3] + NC(=O)c1cccc(N[C]=O)c1, 369.7
ethyl: CCc1cccc(NC(C)=O)c1, CCc1cccc(N[C]=O)c1 + [CH3], 366.8
formyl: CC(=O)Nc1cccc(C=O)c1, [CH3] + O=[C]Nc1cccc(C=O)c1, 369.9
trifluoromethyl: CC(=O)Nc1cccc(C(F)(F)F)c1, [CH3] + O=[C]Nc1cccc(C(F)(F)F)c1, 370.0
fluoro: CC(=O)Nc1cccc(F)c1, [CH3] + O=[C]Nc1cccc(F)c1, 369.2
vinyl: C=Cc1cccc(NC(C)=O)c1, C=Cc1cccc(N[C]=O)c1 + [CH3], 367.5
tert-butyl: CC(=O)Nc1cccc(C(C)(C)C)c1, [CH3] + CC(C)(C)c1cccc(N[C]=O)c1, 366.7
methoxy: COc1cccc(NC(C)=O)c1, COc1cccc(N[C]=O)c1 + [CH3], 367.7
acetoxy: CC(=O)Nc1cccc(OC(C)=O)c1, [CH3] + CC(=O)Oc1cccc(N[C]=O)c1, 368.4
phenyl: CC(=O)Nc1cccc(-c2ccccc2)c1, [CH3] + O=[C]Nc1cccc(-c2ccccc2)c1, 367.4
bromo: CC(=O)Nc1cccc(Br)c1, [CH3] + O=[C]Nc1cccc(Br)c1, 369.0
hydroxy: CC(=O)Nc1cccc(O)c1, [CH3] + O=[C]Nc1cccc(O)c1, 368.6
carboxy: CC(=O)Nc1cccc(C(=O)O)c1, [CH3] + O=[C]Nc1cccc(C(=O)O)c1, 369.5
ethynyl: C#Cc1cccc(NC(C)=O)c1, C#Cc1cccc(N[C]=O)c1 + [CH3], 368.5
amino: CC(=O)Nc1cccc(N)c1, [CH3] + Nc1cccc(N[C]=O)c1, 366.8
hydroxymethyl: CC(=O)Nc1cccc(CO)c1, [CH3] + O=[C]Nc1cccc(CO)c1, 367.6
isopropyl: CC(=O)Nc1cccc(C(C)C)c1, [CH3] + CC(C)c1cccc(N[C]=O)c1, 366.8

trifluoromethyl: O=[N+]([O-])N1CCC(C(F)(F)F)C1, O=[N+]([O-])N1C[CH]C(C(F)(F)F)C1 + [H], 415.6
methoxy: COC1CCN([N+](=O)[O-])C1, COC1[CH]CN([N+](=O)[O-])C1 + [H], 422.4
benzyl: O=[N+]([O-])N1CCC(Cc2ccccc2)C1, O=[N+]([O-])N1C[CH]C(Cc2ccccc2)C1 + [H], 413.6
cyclopropyl: O=[N+]([O-])N1CCC(C2CC2)C1, O=[N+]([O-])N1C[CH]C(C2CC2)C1 + [H], 413.5
H: O=[N+]([O-])N1CCCC1, O=[N+]([O-])N1C[CH]CC1 + [H], 412.0
methoxycarbonyl: COC(=O)C1CCN([N+](=O)[O-])C1, COC(=O)C1[CH]CN([N+](=O)[O-])C1 + [H], 417.5
ethynyl: C#CC1CCN([N+](=O)[O-])C1, C#CC1[CH]CN([N+](=O)[O-])C1 + [H], 424.3
hydroxy: O=[N+]([O-])N1CCC(O)C1, O=[N+]([O-])N1C[CH]C(O)C1 + [H], 417.7
acetyl: CC(=O)C1CCN([N+](=O)[O-])C1, CC(=O)C1[CH]CN([N+](=O)[O-])C1 + [H], 412.5
cyano: N#CC1CCN([N+](=O)[O-])C1, N#CC1[CH]CN([N+](=O)[O-])C1 + [H], 418.0
methylsulfonyl: CS(=O)(=O)C1CCN([N+](=O)[O-])C1, CS(=O)(=O)C1[CH]CN([N+](=O)[O-])C1 + [H], 410.7
aminomethyl: NCC1CCN([N+](=O)[O-])C1, NCC1[CH]CN([N+](=O)[O-])C1 + [H], 413.0
bromo: O=[N+]([O-])N1CCC(Br)C1, O=[N+]([O-])N1C[CH]C(Br)C1 + [H], 402.8
chloro: O=[N+]([O-])N1CCC(Cl)C1, O=[N+]([O-])N1C[CH]C(Cl)C1 + [H], 410.6
carboxy: O=C(O)C1CCN([N+](=O)[O-])C1, O=C(O)C1[CH]CN([N+](=O)[O-])C1 + [H], 414.8
acetoxy: CC(=O)OC1CCN([N+](=O)[O-])C1, CC(=O)OC1[CH]CN([N+](=O)[O-])C1 + [H], 417.8
hydroxymethyl: O=[N+]([O-])N1CCC(CO)C1, O=[N+]([O-])N1C[CH]C(CO)C1 + [H], 414.7
mercapto: O=[N+]([O-])N1CCC(S)C1, O=[N+]([O-])N1C[CH]C(S)C1 + [H], 407.8
acetamido: CC(=O)NC1CCN([N+](=O)[O-])C1, CC(=O)NC1[CH]CN([N+](=O)[O-])C1 + [H], 416.2
nitro: O=[N+]([O-])C1CCN([N+](=O)[O-])C1, O=[N+]([O-])C1[CH]CN([N+](=O)[O-])C1 + [H], 418.9
isopropyl: CC(C)C1CCN([N+](=O)[O-])C1, CC(C)C1[CH]CN([N+](=O)[O-])C1 + [H], 413.9
methyl: CC1CCN([N+](=O)[O-])C1, CC1[CH]CN([N+](=O)[O-])C1 + [H], 413.8
tert-butyl: CC(C)(C)C1CCN([N+](=O)[O-])C1, CC(C)(C)C1[CH]CN([N+](=O)[O-])C1 + [H], 410.2
methylthio: CSC1CCN([N+](=O)[O-])C1, CSC1[CH]CN([N+](=O)[O-])C1 + [H], 411.0
formyl: O=CC1CCN([N+](=O)[O-])C1, O=CC1[CH]CN([N+](=O)[O-])C1 + [H], 414.1
vinyl: C=CC1CCN([N+](=O)[O-])C1, C=CC1[CH]CN([N+](=O)[O-])C1 + [H], 414.0
carbamoyl: NC(=O)C1CCN([N+](=O)[O-])C1, NC(=O)C1[CH]CN([N+](=O)[O-])C1 + [H], 412.4
dimethylamino: CN(C)C1CCN([N+](=O)[O-])C1, CN(C)C1[CH]CN([N+](=O)[O-])C1 + [H], 419.3
phenyl: O=[N+]([O-])N1CCC(c2ccccc2)C1, O=[N+]([O-])N1C[CH]C(c2ccccc2)C1 + [H], 412.6
fluoro: O=[N+]([O-])N1CCC(F)C1, O=[N+]([O-])N1C[CH]C(F)C1 + [H], 419.4
ethyl: CCC1CCN([N+](=O)[O-])C1, CCC1[CH]CN([N+](=O)[O-])C1 + [H], 413.5
amino: NC1CCN([N+](=O)[O-])C1, NC1[CH]CN([N+](=O)[O-])C1 + [H], 415.5

methylsulfonyl: CS(=O)(=O)[SiH2]Cc1ccccc1, CS(=O)(=O)[SiH2][CH]c1ccccc1 + [H], 373.5
methoxy: CO[SiH2]Cc1ccccc1, CO[SiH2][CH]c1ccccc1 + [H], 369.2
H: [SiH3]Cc1ccccc1, [SiH3][CH]c1ccccc1 + [H], 369.5
acetamido: CC(=O)N[SiH2]Cc1ccccc1, CC(=O)N[SiH2][CH]c1ccccc1 + [H], 377.7
2-hydroxyethyl: OCC[SiH2]Cc1ccccc1, OCC[SiH2][CH]c1ccccc1 + [H], 374.3
aminomethyl: NC[SiH2]Cc1ccccc1, NC[SiH2][CH]c1ccccc1 + [H], 375.4
hydroxy: O[SiH2]Cc1ccccc1, O[SiH2][CH]c1ccccc1 + [H], 372.8